# Reaction enthalpies from bond strengths, computed (isolated molecules, 298.15 K, bond dissociation enthalpies in kcal/mol, ±0.6 kcal/mol)

O=[N+]([O-])c1cc([N+](=O)[O-])c(C(F)(F)F)o1 + chlorine, ClCl → hydrogen chloride, Cl + O=[N+]([O-])c1oc(C(F)(F)F)c([N+](=O)[O-])c1Cl: ΔH -18.6 kcal/mol
  broken: H-C in O=[N+]([O-])c1cc([N+](=O)[O-])c(C(F)(F)F)o1 125.3, Cl-Cl in chlorine, ClCl 57.8
  formed: H-Cl in hydrogen chloride, Cl 103.0, C-Cl in O=[N+]([O-])c1oc(C(F)(F)F)c([N+](=O)[O-])c1Cl 98.7

Oc1oc(S)cc1C1CC1 + ammonia, N → aminocyclopropane, NC1CC1 + Oc1ccc(S)o1: ΔH 11.7 kcal/mol
  broken: C-C in Oc1oc(S)cc1C1CC1 120.8, N-H in ammonia, N 107.2
  formed: C-N in aminocyclopropane, NC1CC1 95.6, C-H in Oc1ccc(S)o1 120.7